Computed geometry and vibrations of COC(=O)C[C@@H](F)c1ccc(Cl)cc1, C10H10ClFO2 (gas phase, Å, at the energy minimum)

24
C10H10ClFO2
H 3.72 -0.04 -1.56
C 1.16 -0.15 0.66
H -0.11 -0.69 2.30
C -1.89 -0.62 0.27
C -0.85 -1.67 0.54
C 1.70 2.13 0.09
C 0.93 1.21 0.80
H 1.53 3.19 0.19
O -2.13 0.31 1.00
H -4.02 -0.24 -2.10
O -2.53 -0.85 -0.88
C 2.94 0.30 -0.90
F 1.06 -2.24 1.77
C 2.70 1.66 -0.76
H 2.35 -1.66 -0.29
C -3.57 0.10 -1.17
Cl 3.66 2.79 -1.65
C 2.16 -0.60 -0.19
H -1.34 -2.49 1.07
H -0.47 -2.07 -0.40
H -4.30 0.12 -0.37
C 0.29 -1.14 1.39
H 0.15 1.56 1.46
H -3.14 1.09 -1.30

Frequencies (harmonic, cm-1): 18, 31, 63, 90, 136, 152, 167, 169, 232, 274, 303, 322, 365, 394, 413, 455, 520, 556, 605, 640, 677, 732, 735, 808, 845, 846, 917, 967, 987, 989, 1025, 1036, 1064, 1103, 1120, 1126, 1186, 1192, 1198, 1219, 1236, 1254, 1308, 1328, 1337, 1393, 1408, 1445, 1471, 1482, 1498, 1508, 1533, 1624, 1650, 1788, 3061, 3068, 3099, 3127, 3152, 3185, 3196, 3197, 3215, 3216
Zero-point energy: 481 kJ/mol
Entropy at 298.15 K (vibrations below 60 cm^-1 counted as 60): 488.1 J/(mol K)
Rotational constants (GHz): 0.914, 0.325, 0.269